Conformers, computed (gas phase, atoms numbered as in the SMILES, hydrogens last, from a machine-learned potential, ±0.004 eV)

**C=C[C@H]1CC[C@@H](c2ccccc2)C[C@H]1C=C**

conformer	shape	energy above the lowest (eV)
1	C1-C2-C3-C4 116°; C5-C6-C7-C8 -118°; C13-C14-C15-C16 -119°; C2 on C3 axial; C7 on C6 equatorial; C15 on C14 equatorial	0.000
2	C1-C2-C3-C4 14°; C5-C6-C7-C8 -117°; C13-C14-C15-C16 2°; C2 on C3 axial; C7 on C6 equatorial; C15 on C14 equatorial	0.012
3	C1-C2-C3-C4 115°; C5-C6-C7-C8 -119°; C13-C14-C15-C16 -1°; C2 on C3 axial; C7 on C6 equatorial; C15 on C14 equatorial	0.016
4	C1-C2-C3-C4 7°; C5-C6-C7-C8 -118°; C13-C14-C15-C16 -127°; C2 on C3 axial; C7 on C6 equatorial; C15 on C14 equatorial	0.031
5	C1-C2-C3-C4 94°; C5-C6-C7-C8 -118°; C13-C14-C15-C16 135°; C2 on C3 axial; C7 on C6 equatorial; C15 on C14 equatorial	0.064

**COCSc1cc(C(F)(F)F)c(C(F)(F)F)c(O)c1F**

conformer	shape	energy above the lowest (eV)
1	C1-O2-C3-S4 69°; O2-C3-S4-C5 72°; C3-S4-C5-C6 -13°; C6-C7-C8-F9 -120°; C7-C12-C13-F14 2°	0.000
2	C1-O2-C3-S4 -72°; O2-C3-S4-C5 -65°; C3-S4-C5-C6 -96°; C6-C7-C8-F9 -121°; C7-C12-C13-F14 -119°	0.047
3	C1-O2-C3-S4 -70°; O2-C3-S4-C5 -61°; C3-S4-C5-C6 121°; C6-C7-C8-F9 135°; C7-C12-C13-F14 -156°	0.067
4	C1-O2-C3-S4 -70°; O2-C3-S4-C5 -65°; C3-S4-C5-C6 -94°; C6-C7-C8-F9 -134°; C7-C12-C13-F14 37°	0.074
5	C1-O2-C3-S4 176°; O2-C3-S4-C5 -57°; C3-S4-C5-C6 131°; C6-C7-C8-F9 -14°; C7-C12-C13-F14 38°	0.168

**CP(C)N1CN[C@]2(OCCN)C[C@H](C(N)=O)C[C@]12C(=O)O**

conformer	shape	energy above the lowest (eV)
1	C1-P2-N4-C5 65°; N6-C7-O8-C9 -59°; C7-O8-C9-C10 -155°; O8-C9-C10-N11 61°; C9-C10-N11-H35 -64°	0.000
2	C1-P2-N4-C5 -33°; N6-C7-O8-C9 -51°; C7-O8-C9-C10 105°; O8-C9-C10-N11 53°; C9-C10-N11-H35 -55°	0.045
3	C1-P2-N4-C5 66°; N6-C7-O8-C9 -56°; C7-O8-C9-C10 107°; O8-C9-C10-N11 56°; C9-C10-N11-H35 -60°	0.051
4	C1-P2-N4-C5 -63°; N6-C7-O8-C9 -65°; C7-O8-C9-C10 155°; O8-C9-C10-N11 -62°; C9-C10-N11-H35 -64°	0.093
5	C1-P2-N4-C5 67°; N6-C7-O8-C9 -54°; C7-O8-C9-C10 -175°; O8-C9-C10-N11 -66°; C9-C10-N11-H35 178°	0.138

**CO[C@H]1C[C@@H](N(C)C)c2cc(/C=N/O)sc2O1**

conformer	shape	energy above the lowest (eV)
1	C1-O2-C3-C4 174°; C4-C5-N6-C7 59°; C10-C11-C12-N13 -180°; C12-N13-O14-H33 -180°	0.000
2	C1-O2-C3-C4 174°; C4-C5-N6-C7 79°; C10-C11-C12-N13 -180°; C12-N13-O14-H33 -180°	0.074
3	C1-O2-C3-C4 174°; C4-C5-N6-C7 60°; C10-C11-C12-N13 0°; C12-N13-O14-H33 180°	0.097
4	C1-O2-C3-C4 173°; C4-C5-N6-C7 -178°; C10-C11-C12-N13 180°; C12-N13-O14-H33 180°	0.141
5	C1-O2-C3-C4 173°; C4-C5-N6-C7 -152°; C10-C11-C12-N13 1°; C12-N13-O14-H33 -179°	0.157